Vibrations of CSc1cc(CF)on1, C5H6FNOS, calculated (isolated molecules, harmonic):

Harmonic vibrations (cm^-1): 48, 78, 128, 154, 185, 200, 316, 360, 415, 511, 609, 672, 731, 741, 804, 918, 974, 985, 1007, 1020, 1051, 1099, 1129, 1261, 1265, 1360, 1377, 1434, 1467, 1479, 1491, 1514, 1658, 3062, 3066, 3116, 3162, 3164, 3292
Zero-point energy: 67.6 kcal/mol
Entropy at 298.15 K (vibrations below 60 cm^-1 counted as 60): 398.7 J/(mol K)
Rotational constants (GHz): 4.207, 0.688, 0.596